# Computed geometry and vibrations of N[C@@](CCO)(c1nnc(CC[N+](=O)[O-])o1)C(F)(F)C(F)F, C9H12F4N4O4 (gas phase, Å, at the energy minimum)

33
N[C@@](CCO)(c1nnc(CC[N+](=O)[O-])o1)C(F)(F)C(F)F C9H12F4N4O4
F -2.756 4.038 0.501
C -0.268 -1.016 2.180
O 5.410 -1.730 -1.193
H 2.467 0.404 -2.643
C -0.784 -0.182 -0.566
H 0.373 -0.970 3.063
N 4.589 -1.158 -1.889
C 2.198 -0.623 -2.405
H 0.322 -1.428 1.356
H 2.209 -1.201 -3.324
O -1.403 -1.835 2.433
H -3.613 2.356 1.157
C -1.539 0.501 0.548
H 2.976 -2.244 -1.176
H 0.125 1.040 1.803
C -0.744 0.387 1.858
H -1.375 0.737 2.672
H -2.813 -0.922 1.204
C 3.175 -1.198 -1.397
F -2.053 2.953 2.254
H -3.269 -0.247 -0.210
N -1.221 -1.106 -1.348
F -2.310 1.992 -1.094
N -2.875 -0.046 0.701
N -0.155 -1.432 -2.199
O 0.511 0.150 -0.813
C -1.727 1.976 0.133
H 3.182 -0.640 -0.463
H -1.112 -2.738 2.571
O 4.827 -0.559 -2.924
C -2.635 2.811 1.042
C 0.824 -0.672 -1.851
F -0.536 2.601 0.019

Harmonic vibrations (cm^-1): 16, 21, 28, 44, 50, 61, 73, 80, 88, 140, 149, 169, 204, 215, 249, 256, 266, 270, 293, 320, 332, 343, 364, 388, 397, 440, 476, 502, 542, 565, 585, 592, 637, 682, 707, 723, 788, 812, 815, 864, 871, 941, 943, 966, 983, 995, 1020, 1035, 1074, 1084, 1097, 1111, 1141, 1147, 1160, 1175, 1203, 1216, 1244, 1263, 1284, 1285, 1301, 1318, 1326, 1361, 1386, 1394, 1408, 1412, 1415, 1434, 1460, 1474, 1481, 1489, 1531, 1599, 1620, 1636, 1679, 3016, 3058, 3083, 3091, 3098, 3141, 3146, 3164, 3165, 3502, 3583, 3858
Zero-point energy: 631 kJ/mol
Entropy at 298.15 K (vibrations below 60 cm^-1 counted as 60): 632.8 J/(mol K)
Rotational constants (GHz): 0.505, 0.154, 0.144